# Computed isomers (gas phase, 298.15 K)

## C3H5BrOS (±0.7 kJ/mol)

isomer: relative enthalpy (kJ/mol)
SCO/C=C/Br: 4
SCO/C=C\Br: 0

## C6H8ClN (±1.5 kJ/mol)

Cl/N=C/C=C/C1CC1: 182
C#C/C=C/N(C)CCl: 163
C#CC/C(CCl)=N\C: 162
C#CCC/N=C/CCl: 159
CC#CC/N=C/CCl: 156
C=C/C=C/C=N/CCl: 80
C=C/N=C/C=C/CCl: 78
C=C[C@H](Cl)CCC#N: 0

## C10H20N4O3 (±1.1 kJ/mol)

CO[C@H]1NCC[C@H]1N[C@]1(N)C[C@H](/C=N/O)CO1: 17
CO[C@H]1NCC[C@H]1N[C@@]1(N)C[C@H](/C=N/O)CO1: 2
CO[C@H]1NCC[C@H]1N[C@@]1(N)C[C@@H](/C=N\O)CO1: 1
CO[C@H]1NCC[C@H]1N[C@@]1(N)C[C@@H](/C=N/O)CO1: 0

## C20H33O2P (±1.4 kJ/mol)

CC[C@H]1Cc2c(P(C)C)ccc(C(C)C)c2O[C@@](C)(CCO)C1: 8
CC[C@H]1Cc2c(P(C)C)ccc(C(C)C)c2O[C@](C)(CCO)C1: 0

## C14H25NS (±1.1 kJ/mol)

C1CCC[C@]23CCCS[C@@H]2CCN[C@H]3CC1: 35
C1CCC[C@]23CCCS[C@@H]2CCN[C@@H]3CC1: 8
C1CCC[C@]23CCCS[C@H]2CCN[C@@H]3CC1: 8
C1CCC[C@]23CCCS[C@H]2CCN[C@H]3CC1: 0

## C15H22FN4O2PS (±1.4 kJ/mol)

CSc1nc([C@H](O)[C@@H](F)CC(C)(C)c2conn2)ncc1P(C)C: 19
CSc1nc([C@H](O)[C@H](F)CC(C)(C)c2conn2)ncc1P(C)C: 0

## C6H10O2S (±0.8 kJ/mol)

COC/C=C\C(=O)CS: 4
COC/C=C/C(=O)CS: 0

## C9H13F3N2O3SSi (±3 kJ/mol)

C[Si](C)(C)c1ncnc(OC(F)(F)F)c1S(C)(=O)=O: 39
CC(=O)NC[Si](C)(C)c1nc(S)c(OC(F)(F)F)o1: 0